**Tautomeric equilibria, calculated (gas phase, 298.15 K, ±1.9 to 4 kJ/mol)**

tautomer A: tautomer B, ΔH (A to B) (kJ/mol), ΔG (A to B) (kJ/mol)
- COCC(O)(O)CC(=N)O: COCC(O)(O)CC(N)=O, -56.7, -57.9
- COCC(O)(O)C=C(N)O: COCC(O)(O)CC(N)=O, -94.8, -95.0
- CC=C1Nc2ccc(C)cc2N1: CCc1nc2ccc(C)cc2[nH]1, -85.8, -82.5
- CCc1nc2cc(C)ccc2[nH]1: CCc1nc2ccc(C)cc2[nH]1, 0.0, 0.0
- CCC1CC(S(=O)(=O)N=C2CC=CS2)C(CSc2ccccc2)S1: CCC1CC(S(=O)(=O)Nc2cccs2)C(CSc2ccccc2)S1, -45.5, -43.3
- C=CC(N=CC)C(F)(F)F: C=CNC(C=C)C(F)(F)F, 24.2, 27.4